Enthalpies of isomers (computed, gas phase, 298.15 K, ±0.2 kcal/mol)

C13H17NO2:

isomer: enthalpy above the lowest of these (kcal/mol)
COc1ccc([C@H]2CC[C@@H]2NC(C)=O)cc1: 0.0
COc1ccc([C@H]2CC[C@H]2NC(C)=O)cc1: 0.4

C10H10O3S:

COC(=O)[C@H](C=O)/C=C/c1cccs1: 0.0
COC(=O)[C@H](C=O)/C=C\c1cccs1: 2.1

C11H9NO:

C#CCC(=O)/N=C/c1ccccc1: 0.0
C#CCC(=O)/N=C\c1ccccc1: 2.8